Relaxed molecules: calculated positions (pm); atoms in the order of the SMILES, hydrogens last

atom x y z
C1 -239.5 -367.9 268.1
C2 -175.3 -309.6 184.2
C3 -99.1 -241.0 84.4
C4 -50.0 -310.1 -26.6
C5 23.8 -242.0 -122.8
C6 49.6 -106.3 -109.2
C7 1.6 -35.5 1.7
C8 26.0 107.9 21.4
C9 105.1 186.3 -52.5
C10 124.4 332.1 -26.1
N11 88.1 408.9 -145.4
C12 -72.8 -104.4 97.3
H13 -295.8 -419.2 342.0
H14 -70.3 -415.7 -36.9
H15 61.3 -295.3 -209.0
H16 106.4 -55.3 -185.5
H17 -25.7 152.5 105.9
H18 158.6 146.9 -138.2
H19 229.9 351.6 -6.0
H20 68.3 360.1 63.9
H21 107.4 507.1 -131.6
H22 -11.0 400.2 -163.0
H23 -111.2 -51.5 183.6

Bonds of each atom but hydrogen, with their lengths:
C1: C2 120.7, H13 106.1
C2: C1 120.7, C3 143.1
C3: C2 143.1, C4 139.7, C12 139.7
C4: C3 139.7, C5 139.1, H14 108.0
C5: C4 139.1, C6 138.8, H15 108.1
C6: C5 138.8, C7 140.1, H16 107.9
C7: C6 140.1, C8 146.8, C12 139.4
C8: C7 146.8, C9 133.7, H17 108.6
C9: C8 133.7, C10 149.4, H18 108.4
C10: C9 149.4, N11 146.5, H19 109.2, H20 109.7
N11: C10 146.5, H21 101.0, H22 101.0
C12: C3 139.7, C7 139.4, H23 108.3

Double bond: C8=C9
Triple bond: C1#C2
Aromatic bonds: C3:C4, C3:C12, C4:C5, C5:C6, C6:C7, C7:C12

SMILES: C#Cc1cccc(/C=C/CN)c1

---

atom x y z
C1 -80.9 -40.9 -391.2
C2 8.6 -60.4 -294.5
C3 -24.2 -53.6 -148.8
N4 54.7 49.6 -84.7
C5 37.8 72.6 50.5
C6 -28.4 -5.8 136.8
C7 -32.1 24.2 281.6
C8 86.9 14.8 367.2
O9 36.4 141.8 324.9
H10 -184.2 -18.8 -367.8
H11 -53.5 -47.1 -495.5
H12 112.0 -81.7 -319.4
H13 0.5 -148.7 -101.0
H14 -131.8 -37.1 -135.2
H15 64.0 133.5 -139.6
H16 86.9 161.6 87.8
H17 -81.5 -94.3 104.4
H18 -128.0 10.0 330.1
H19 180.5 -14.3 321.4
H20 76.2 -5.2 473.1

Bonds of each atom but hydrogen, with their lengths:
C1: C2 133.2, H10 108.2, H11 108.0
C2: C1 133.2, C3 149.5, H12 108.5
C3: C2 149.5, N4 144.9, H13 109.3, H14 109.7
N4: C3 144.9, C5 138.2, H15 100.7
C5: N4 138.2, C6 134.1, H16 108.3
C6: C5 134.1, C7 147.9, H17 108.2
C7: C6 147.9, C8 146.9, O9 142.8, H18 108.4
C8: C7 146.9, O9 143.1, H19 108.2, H20 108.3
O9: C7 142.8, C8 143.1

Double bonds: C1=C2, C5=C6

SMILES: C=CCN/C=C/[C@H]1CO1

---

atom x y z
C1 -216.5 180.0 240.1
C2 -99.6 203.3 221.7
C3 42.5 229.3 199.7
C4 123.9 104.4 172.5
C5 90.6 -26.2 236.6
C6 67.5 -7.2 87.9
C7 157.9 -75.6 -5.6
C8 130.9 -122.8 -128.5
C9 7.1 -119.6 -202.6
C10 -23.1 -170.5 -325.6
C11 -160.0 -138.7 -350.8
C12 -203.0 -70.7 -241.7
O13 -103.0 -57.9 -150.4
H14 -319.5 160.6 256.4
H15 82.7 279.9 287.7
H16 53.0 298.3 115.8
H17 229.2 124.6 157.7
H18 2.4 -30.8 298.7
H19 172.3 -90.2 266.4
H20 -35.4 4.2 58.0
H21 259.4 -89.2 30.3
H22 211.3 -171.2 -182.5
H23 44.7 -224.2 -389.6
H24 -218.4 -162.9 -437.7
H25 -297.1 -26.6 -214.4

Bonds of each atom but hydrogen, with their lengths:
C1: C2 120.6, H14 106.1
C2: C1 120.6, C3 146.1
C3: C2 146.1, C4 151.5, H15 109.2, H16 109.1
C4: C3 151.5, C5 149.2, C6 151.0, H17 108.2
C5: C4 149.2, C6 151.7, H18 108.0, H19 108.0
C6: C4 151.0, C5 151.7, C7 146.9, H20 107.8
C7: C6 146.9, C8 134.4, H21 108.5
C8: C7 134.4, C9 144.3, H22 108.3
C9: C8 144.3, C10 136.5, O13 136.6
C10: C9 136.5, C11 142.8, H23 107.6
C11: C10 142.8, C12 135.6, H24 107.5
C12: C11 135.6, O13 136.0, H25 107.4
O13: C9 136.6, C12 136.0

Double bond: C7=C8
Triple bond: C1#C2
Aromatic bonds: C9:C10, C9:O13, C10:C11, C11:C12, C12:O13

SMILES: C#CC[C@H]1C[C@@H]1/C=C\c1ccco1

---

atom x y z
C1 139.8 256.5 17.2
C2 121.4 172.9 119.2
C3 140.8 25.7 107.3
O4 15.6 -37.9 135.4
C5 21.1 -176.4 122.3
O6 24.6 -219.3 -11.3
C7 -88.0 -174.9 -82.9
C8 -71.3 -35.0 -141.7
C9 -195.7 49.0 -147.2
O10 35.6 3.0 -183.5
H11 126.4 363.1 28.8
H12 167.8 219.4 -80.4
H13 90.6 210.2 216.2
H14 214.5 -10.0 180.2
H15 174.3 -0.5 6.9
H16 111.0 -217.6 168.4
H17 -68.9 -214.2 171.4
H18 -102.3 -243.3 -166.8
H19 -177.7 -178.3 -20.2
H20 -179.1 137.0 -208.3
H21 -220.6 79.1 -45.3
H22 -279.8 -8.8 -185.7

Bonds of each atom but hydrogen, with their lengths:
C1: C2 133.2, H11 108.1, H12 108.1
C2: C1 133.2, C3 148.9, H13 108.4
C3: C2 148.9, O4 143.2, H14 109.6, H15 109.0
O4: C3 143.2, C5 139.2
C5: O4 139.2, O6 140.4, H16 109.1, H17 109.3
O6: C5 140.4, C7 140.6
C7: O6 140.6, C8 152.7, H18 109.2, H19 109.5
C8: C7 152.7, C9 150.2, O10 120.9
C9: C8 150.2, H20 108.4, H21 109.1, H22 109.1
O10: C8 120.9

Double bonds: C1=C2, C8=O10

SMILES: C=CCOCOCC(C)=O

---

atom x y z
C1 100.7 399.7 16.0
C2 74.3 293.7 92.5
C3 25.2 166.8 32.6
O4 -0.1 157.3 -86.4
C5 8.3 52.7 125.2
C6 -56.5 -60.5 94.0
C7 -121.0 -94.0 -35.2
O8 -213.9 -196.1 -16.3
S9 -0.1 -157.7 -162.9
C10 80.7 -280.0 -58.9
O11 -92.8 -236.1 -250.1
H12 86.1 393.7 -91.0
H13 136.7 492.3 58.2
H14 88.6 296.8 199.7
H15 48.4 63.7 225.2
H16 -65.7 -138.3 169.0
H17 -163.0 -6.4 -84.9
H18 -225.7 -236.4 -104.2
H19 139.2 -342.1 -126.1
H20 4.6 -339.3 -8.7
H21 146.1 -229.8 12.2

Bonds of each atom but hydrogen, with their lengths:
C1: C2 133.4, H12 108.2, H13 107.9
C2: C1 133.4, C3 148.7, H14 108.2
C3: C2 148.7, O4 122.0, C5 147.9
O4: C3 122.0
C5: C3 147.9, C6 134.1, H15 108.3
C6: C5 134.1, C7 148.2, H16 108.5
C7: C6 148.2, O8 139.3, S9 187.0, H17 109.1
O8: C7 139.3, H18 97.4
S9: C7 187.0, C10 179.7, O11 149.5
C10: S9 179.7, H19 108.6, H20 108.8, H21 108.9
O11: S9 149.5

Double bonds: C1=C2, C3=O4, C5=C6, S9=O11

SMILES: C=CC(=O)/C=C\[C@H](O)[S@@](C)=O

---

atom x y z
C1 -203.9 118.4 1.3
C2 -84.7 111.8 -58.5
C3 12.3 225.9 -54.2
C4 -41.6 -10.8 -134.1
C5 89.0 -72.6 -81.6
C6 83.5 -109.5 64.1
C7 170.4 -59.4 152.0
C8 -23.7 -206.1 105.1
H9 -235.2 207.0 54.8
H10 -273.3 35.4 -2.6
H11 102.9 198.1 -0.4
H12 42.2 254.9 -155.2
H13 -31.2 312.7 -4.9
H14 -26.5 15.5 -239.2
H15 -121.5 -84.9 -131.3
H16 109.8 -162.4 -140.4
H17 172.0 -3.9 -98.3
H18 167.1 -87.0 256.6
H19 247.6 10.0 121.4
H20 -18.3 -297.3 45.4
H21 -122.7 -162.9 89.5
H22 -14.6 -232.6 210.2

Bonds of each atom but hydrogen, with their lengths:
C1: C2 133.5, H9 108.1, H10 108.3
C2: C1 133.5, C3 149.8, C4 150.3
C3: C2 149.8, H11 109.0, H12 109.3, H13 108.9
C4: C2 150.3, C5 153.7, H14 109.4, H15 109.0
C5: C4 153.7, C6 150.4, H16 109.3, H17 109.0
C6: C5 150.4, C7 133.4, C8 150.0
C7: C6 133.4, H18 108.2, H19 108.2
C8: C6 150.0, H20 109.1, H21 109.1, H22 108.8

Double bonds: C1=C2, C6=C7

SMILES: C=C(C)CCC(=C)C